## Geometry, computed (isolated molecules, Å, at the energy minimum)

18
C8H7NOS
C 0.5560 0.4802 -0.3935
H -1.5490 0.2046 -0.2991
C -0.6682 0.0088 0.3132
C 0.6087 1.1964 -1.5589
H 3.9355 1.1398 -1.1105
H 0.2434 -1.5902 1.4230
C -1.8314 -1.9017 1.3755
H -3.7795 -2.5149 2.3569
S 2.1351 0.2109 0.2371
N -0.7918 0.8239 1.5805
H -0.2749 1.4776 -2.1121
C 1.9362 1.5151 -1.9505
O -1.7191 1.5881 1.5636
C -0.5954 -1.4591 0.7367
H -0.3898 -2.0634 -0.1465
C -2.8694 -2.2239 1.8947
H 2.1896 2.0658 -2.8425
C 2.8642 1.0421 -1.0674
SMILES: C#CC[C@@H](N=O)c1cccs1

15
C5H5NO3S
H -2.2331 1.7249 -0.0412
O 0.6020 -1.0511 1.0283
H 1.5111 -2.4209 2.1875
S -1.1006 2.1232 -2.1996
O 1.0531 1.1953 -3.4248
H -0.2677 -2.3930 2.3528
O -1.2800 -0.0699 1.7687
C -0.4307 -0.2140 0.9225
C -0.4279 0.5308 -0.3562
C -1.3943 1.4417 -0.6523
H 1.7804 0.5733 -3.3059
C 0.6317 -1.7914 2.2535
N 0.5482 0.3469 -1.3158
C 0.3048 1.1194 -2.3187
H 0.7030 -1.1152 3.1012
SMILES: COC(=O)c1csc(O)n1

35
C12H16F3NO3
C 1.6350 -0.9667 0.9770
C 3.4552 1.9084 2.7320
H 3.7288 -0.4676 1.5264
H 2.9355 -0.9394 -0.8215
C -2.1447 0.0346 1.0331
C 2.4818 1.3301 1.7458
N -0.8282 -1.2389 -0.5850
H 1.7882 0.4834 -0.6777
H -1.7211 -1.8461 -2.3308
H -0.4261 0.7740 -0.0157
F -0.3438 1.1934 -4.0090
O 0.0002 -0.6407 2.6411
H -4.1617 0.4264 0.3653
H -3.4858 -1.7135 -0.6595
F 0.5356 -0.5716 -3.1331
C 2.7994 -0.0213 1.2053
C -1.7545 -1.0098 -1.6359
O -1.4287 0.2111 -2.4193
H 0.0911 -1.4297 -0.9582
C -3.1633 0.3323 -0.0608
H 3.1398 2.9038 3.0266
C 0.2587 -0.5744 1.4627
O 1.4751 1.9163 1.4029
H 4.4538 1.9421 2.2959
H -2.4234 -0.8697 1.5766
H 3.5044 1.2589 3.6070
H -2.9256 1.2847 -0.5384
C -3.1529 -0.7761 -1.1071
H -3.8114 -0.5440 -1.9423
H 1.8594 -2.0057 1.1791
H -2.0934 0.8465 1.7565
C -0.6310 0.0239 -3.4622
C -0.7724 -0.1710 0.4227
F -1.1796 -0.7520 -4.4088
C 2.3053 -0.3315 -0.1909
SMILES: CC(=O)[C@@H]1C[C@@H]1C(=O)[C@@H]1CCC[C@@H](OC(F)(F)F)N1